A distorted molecule, computed positions (Å) and forces (kJ/mol/Å, ±0.9). Atoms in the order of the SMILES, hydrogens last

## O=C=CCC(=O)O

Energy above the relaxed shape: 50.4 kJ/mol

atom x y z Fx Fy Fz
O1 2.546 -0.119 -2.140 976.5 317.2 -642.8
C2 1.684 -0.399 -1.573 -944.4 -305.1 622.0
C3 0.630 -0.748 -0.871 -32.3 -14.5 19.7
C4 0.314 -0.124 0.453 0.9 -5.4 -8.2
C5 -1.106 0.383 0.520 4.9 -2.9 -2.8
O6 -1.965 0.196 -0.298 -1.8 1.7 2.9
O7 -1.316 1.066 1.663 -4.0 2.7 2.2
H8 -0.028 -1.481 -1.310 1.8 2.3 0.9
H9 0.427 -0.836 1.274 -1.8 1.4 3.5
H10 0.981 0.705 0.679 0.3 1.9 1.9
H11 -2.244 1.331 1.654 -0.1 0.5 0.8